Computed deprotonation enthalpies of C1CCSc2nn[nH]c2CC1 (gas phase, 298.15 K, from a machine-learned potential, ±2 kJ/mol)

ion formed,atom,deprotonation enthalpy (kJ/mol)
C1CCSc2nn[n-]c2CC1,N,1404